**Isomers of C5H5F3N2 (calculated, isolated molecules, 298.15 K, machine-learned potential, ±0.2 kcal/mol)**

isomer: ΔH relative to the lowest isomer listed (kcal/mol)
N#C[C@@H]1NC[C@H]1C(F)(F)F: 0.0
N#C[C@@H]1NC[C@@H]1C(F)(F)F: 1.6